Relaxed molecules: calculated positions (Å); atoms in the order of the SMILES, hydrogens last

**CC#C[C@@H]1C=C1CC**

Bonds of each atom but hydrogen, with their lengths:
C1: C2 1.460, H9 1.088, H10 1.088, H11 1.088
C2: C1 1.460, C3 1.208
C3: C2 1.208, C4 1.449
C4: C3 1.449, C5 1.511, C6 1.510, H12 1.086
C5: C4 1.511, C6 1.293, H13 1.073
C6: C4 1.510, C5 1.293, C7 1.475
C7: C6 1.475, C8 1.523, H14 1.092, H15 1.091
C8: C7 1.523, H16 1.088, H17 1.089, H18 1.089

Angles: C1–C2–C3 180°, C2–C3–C4 180°, C3–C4–C5 120°, C3–C4–C6 120°, C5–C4–C6 51°, C4–C5–C6 65°, C4–C6–C5 65°, C4–C6–C7 143°, C5–C6–C7 152°, C6–C7–C8 112°

18
CC#C[C@@H]1C=C1CC
C 0.015 2.262 -3.208
C -0.433 1.667 -1.952
C -0.799 1.181 -0.908
C -1.231 0.590 0.343
C -0.387 0.730 1.589
C -0.364 -0.437 1.032
C 0.138 -1.821 0.934
C 1.097 -2.170 2.064
H -0.823 2.397 -3.889
H 0.471 3.235 -3.036
H 0.749 1.626 -3.699
H -2.309 0.516 0.452
H -0.053 1.424 2.336
H -0.716 -2.502 0.926
H 0.625 -1.935 -0.036
H 1.466 -3.188 1.961
H 1.951 -1.494 2.065
H 0.601 -2.082 3.030

**CC(=O)O[C@@](N)(O)CC(N)=O**

Bonds of each atom but hydrogen, with their lengths:
C1: C2 1.500, H12 1.088, H13 1.084, H14 1.087
C2: C1 1.500, O3 1.211, O4 1.337
O3: C2 1.211
O4: C2 1.337, C5 1.463
C5: O4 1.463, N6 1.424, O7 1.376, C8 1.529
N6: C5 1.424, H15 1.011, H16 1.011
O7: C5 1.376, H17 0.974
C8: C5 1.529, C9 1.513, H18 1.089, H19 1.086
C9: C8 1.513, N10 1.349, O11 1.224
N10: C9 1.349, H20 1.001, H21 1.005
O11: C9 1.224

Angles: C1–C2–O3 125°, C1–C2–O4 111°, O3–C2–O4 125°, C2–O4–C5 119°, O4–C5–N6 114°, O4–C5–O7 101°, O4–C5–C8 108°, N6–C5–O7 110°, N6–C5–C8 111°, O7–C5–C8 112°, C5–C8–C9 110°, C8–C9–N10 116°, C8–C9–O11 122°, N10–C9–O11 122°

21
CC(=O)O[C@@](N)(O)CC(N)=O
C 1.623 -1.363 2.715
C 1.168 -1.002 1.332
O 1.871 -1.039 0.347
O -0.117 -0.632 1.338
C -0.761 -0.260 0.078
N -0.672 -1.264 -0.928
O -2.068 -0.100 0.476
C -0.141 1.049 -0.412
C -0.942 1.594 -1.574
N -0.232 1.995 -2.649
O -2.160 1.700 -1.524
H 1.517 -0.499 3.368
H 2.658 -1.683 2.682
H 0.992 -2.154 3.112
H 0.283 -1.567 -1.062
H -1.260 -2.046 -0.675
H -2.468 0.521 -0.159
H -0.193 1.772 0.401
H 0.899 0.882 -0.678
H 0.743 1.785 -2.733
H -0.738 2.309 -3.458